Relaxed molecules, calculated positions (Å). Atoms in the order of the SMILES, hydrogens last

atom x y z
C1 -3.776 -2.130 2.687
S2 -2.850 -2.421 1.172
C3 -1.390 -1.535 1.506
O4 -1.315 -0.928 2.669
C5 -0.374 -1.482 0.585
C6 0.801 -0.737 0.897
O7 0.942 -0.136 1.983
C8 1.891 -0.628 -0.145
C9 1.621 0.556 -1.041
C10 1.752 1.854 -0.543
C11 1.476 2.953 -1.345
C12 1.064 2.751 -2.656
Cl13 0.722 4.119 -3.662
C14 0.923 1.472 -3.173
C15 1.203 0.381 -2.357
H16 -4.726 -2.638 2.545
H17 -3.256 -2.550 3.540
H18 -3.943 -1.068 2.834
H19 -0.405 -0.477 2.659
H20 -0.475 -1.986 -0.363
H21 1.933 -1.540 -0.740
H22 2.837 -0.502 0.379
H23 2.062 2.001 0.482
H24 1.579 3.958 -0.962
H25 0.602 1.335 -4.194
H26 1.097 -0.620 -2.757

SMILES: CS/C(O)=C/C(=O)Cc1ccc(Cl)cc1


atom x y z
C1 -4.517 -0.297 2.866
C2 -3.163 0.355 2.980
O3 -2.833 1.020 3.940
N4 -2.314 0.124 1.923
C5 -1.020 0.625 1.884
C6 -0.166 0.418 0.869
C7 1.174 0.970 0.878
C8 2.096 0.815 -0.094
Si9 1.930 -0.135 -1.693
C10 3.552 0.031 -2.604
C11 1.595 -1.946 -1.361
C12 0.556 0.569 -2.752
H13 -4.763 -0.593 1.848
H14 -4.529 -1.181 3.502
H15 -5.266 0.395 3.237
H16 -2.644 -0.427 1.151
H17 -0.760 1.208 2.756
H18 -0.479 -0.176 0.017
H19 1.420 1.555 1.759
H20 3.049 1.305 0.086
H21 3.779 1.077 -2.814
H22 4.375 -0.377 -2.015
H23 3.525 -0.503 -3.555
H24 1.569 -2.511 -2.295
H25 0.643 -2.099 -0.852
H26 2.376 -2.372 -0.731
H27 0.727 1.627 -2.954
H28 0.503 0.047 -3.710
H29 -0.418 0.480 -2.269

SMILES: CC(=O)N/C=C/C=C\[Si](C)(C)C


atom x y z
C1 0.911 4.346 0.068
C2 0.653 2.867 0.093
C3 0.849 2.124 1.255
C4 0.592 0.758 1.284
C5 0.127 0.100 0.146
C6 -0.135 -1.356 0.149
C7 0.464 -2.215 1.070
C8 0.138 -3.558 0.975
N9 -0.696 -4.045 0.061
C10 -1.202 -3.137 -0.785
N11 -2.018 -3.612 -1.770
N12 -0.970 -1.821 -0.785
C13 -0.081 0.842 -1.019
C14 0.185 2.202 -1.042
H15 1.312 4.657 -0.895
H16 1.618 4.636 0.844
H17 -0.013 4.902 0.234
H18 1.205 2.618 2.151
H19 0.739 0.213 2.206
H20 1.167 -1.866 1.809
H21 0.564 -4.279 1.661
H22 -2.395 -4.529 -1.623
H23 -2.601 -2.935 -2.225
H24 -0.445 0.334 -1.900
H25 0.034 2.760 -1.957

SMILES: Cc1ccc(-c2ccnc(N)n2)cc1